# Bonds broken and formed (computed, isolated molecules, 298.15 K, bond dissociation enthalpies in kJ/mol, machine-learned potential, ±1.9 kJ/mol)

[N-]=[N+]=CCC1CC1 + hydrogen bromide, Br → bromocyclopropane, BrC1CC1 + CC=[N+]=[N-]
Broken: C-C in [N-]=[N+]=CCC1CC1 336, Br-H in hydrogen bromide, Br 365
Formed: C-Br in bromocyclopropane, BrC1CC1 324, C-H in CC=[N+]=[N-] 348
ΔH = 701 - 672 = 29 kJ/mol

CNc1ccccc1 + hydrogen fluoride, F → FCNc1ccccc1 + hydrogen, [H][H]
Broken: C-H in CNc1ccccc1 382, F-H in hydrogen fluoride, F 570
Formed: C-F in FCNc1ccccc1 457, H-H in hydrogen, [H][H] 435
ΔH = 952 - 892 = 60 kJ/mol

FCCCCC1CC1 + hydrogen, [H][H] → fluoromethane, CF + CCCC1CC1
Broken: C-C in FCCCCC1CC1 383, H-H in hydrogen, [H][H] 435
Formed: C-H in fluoromethane, CF 423, C-H in CCCC1CC1 424
ΔH = 818 - 847 = -29 kJ/mol

Cc1ccc(S)s1 + water, O → methanol, CO + 2-mercaptothiophene, Sc1cccs1
Broken: C-C in Cc1ccc(S)s1 450, O-H in water, O 496
Formed: C-O in methanol, CO 384, C-H in 2-mercaptothiophene, Sc1cccs1 489
ΔH = 946 - 873 = 73 kJ/mol

NC(=O)C=NO + methane, C → CC=NO + formamide, NC=O
Broken: C-C in NC(=O)C=NO 394, C-H in methane, C 438
Formed: C-C in CC=NO 410, C-H in formamide, NC=O 393
ΔH = 832 - 803 = 29 kJ/mol

C=CC(O)C(C)(C)C + chlorine, ClCl → hydrogen chloride, Cl + C=CC(O)C(C)(C)CCl
Broken: H-C in C=CC(O)C(C)(C)C 426, Cl-Cl in chlorine, ClCl 242
Formed: H-Cl in hydrogen chloride, Cl 431, C-Cl in C=CC(O)C(C)(C)CCl 360
ΔH = 668 - 791 = -123 kJ/mol

CP(C)(=O)C=CC1CC1 + hydrogen, [H][H] → cyclopropane, C1CC1 + C=CP(C)(C)=O
Broken: C-C in CP(C)(=O)C=CC1CC1 468, H-H in hydrogen, [H][H] 435
Formed: C-H in cyclopropane, C1CC1 455, C-H in C=CP(C)(C)=O 460
ΔH = 903 - 915 = -12 kJ/mol